Conformers of CC(=O)N[C@H](NC(=O)c1ccccc1)N(C)C, calculated (gas phase, atoms numbered as in the SMILES, hydrogens last, machine-learned potential, ±0.1 kcal/mol)

conformer	shape	relative energy (kcal/mol)
1	C1-C2-N4-C5 177°; C2-N4-C5-N6 32°; N4-C5-N6-C7 129°; C5-N6-C7-O8 8°; N6-C7-C9-C10 18°; hydrogen bond N6-H···O3 1.94 Å	0.00
2	C1-C2-N4-C5 176°; C2-N4-C5-N6 -130°; N4-C5-N6-C7 -33°; C5-N6-C7-O8 2°; N6-C7-C9-C10 157°; hydrogen bond N4-H···O8 1.95 Å	0.70
3	C1-C2-N4-C5 158°; C2-N4-C5-N6 -130°; N4-C5-N6-C7 68°; C5-N6-C7-O8 -12°; N6-C7-C9-C10 -160°	2.13
4	C1-C2-N4-C5 158°; C2-N4-C5-N6 -130°; N4-C5-N6-C7 66°; C5-N6-C7-O8 -14°; N6-C7-C9-C10 -20°	2.75
5	C1-C2-N4-C5 -166°; C2-N4-C5-N6 -71°; N4-C5-N6-C7 136°; C5-N6-C7-O8 15°; N6-C7-C9-C10 -18°	2.94